## Computed bonds broken and formed (isolated molecules, 298.15 K, bond dissociation enthalpies in kJ/mol, from a machine-learned potential, ±2 kJ/mol)

COCC=CP(=O)(O)O + C (methane) → CCC=CP(=O)(O)O + CO (methanol): ΔH -19.4 kJ/mol
  broken: C-O in COCC=CP(=O)(O)O 297.3, C-H in C (methane) 438.0
  formed: C-C in CCC=CP(=O)(O)O 316.6, O-H in CO (methanol) 438.1

COCC=CS(C)(=O)=O + S (hydrogen sulfide) → CS(=O)(=O)C=CS + COC (dimethyl ether): ΔH 25.2 kJ/mol
  broken: C-C in COCC=CS(C)(=O)=O 414.0, S-H in S (hydrogen sulfide) 380.5
  formed: C-S in CS(=O)(=O)C=CS 367.3, C-H in COC (dimethyl ether) 402.0